Calculated electron affinities of radicals (isolated molecules, 298.15 K, machine-learned potential, ±2 kJ/mol)

| radical | anion | electron affinity (kJ/mol) |
| --- | --- | --- |
| CC(C)(C)c1cc(C([NH])=O)no1 | CC(C)(C)c1cc(C([NH-])=O)no1 | 308.4 |
| CC(C)(C)c1cc(CC[O])no1 | CC(C)(C)c1cc(CC[O-])no1 | 218.0 |